Distorted molecules, calculated positions (Å) and forces (kcal/mol/Å, ±0.2). Atoms in the order of the SMILES, hydrogens last

**CC(C)(C)[C@@](N)(O)CCl**

Energy above the relaxed shape: 88.0 kcal/mol

atom x y z Fx Fy Fz
C1 -1.257 1.291 0.270 105.8 56.7 -71.3
C2 -0.318 0.203 -0.520 -138.5 0.7 71.7
C3 -1.438 -0.794 -1.236 137.4 3.3 13.1
C4 0.413 0.809 -1.565 -73.1 -9.7 -90.3
C5 0.573 -0.461 0.524 -103.9 -47.1 24.7
N6 -0.212 -1.335 1.461 -155.2 86.2 -122.7
O7 1.215 -1.317 -0.231 169.0 -107.6 -24.1
C8 1.399 0.500 1.259 -20.1 23.8 108.6
Cl9 2.684 -0.480 2.225 -18.3 19.7 -12.0
H10 -0.475 2.118 0.708 -53.4 -38.6 -21.6
H11 -1.823 0.878 0.998 -33.7 -32.4 57.5
H12 -1.927 1.773 -0.471 12.2 -2.0 9.2
H13 -2.053 -1.118 -0.494 -42.9 -28.9 42.2
H14 -0.719 -1.600 -1.627 -41.5 19.8 0.5
H15 -1.942 -0.197 -1.933 -12.6 11.2 -28.4
H16 0.890 0.071 -2.158 13.2 -10.4 -16.6
H17 1.046 1.473 -1.226 81.5 81.0 32.7
H18 -0.364 1.356 -2.180 26.2 -10.2 5.2
H19 -0.731 -2.128 1.005 29.3 34.0 9.0
H20 0.391 -1.621 2.038 128.1 -76.8 138.0
H21 2.025 -1.850 0.337 -78.1 54.6 -48.8
H22 1.937 1.091 0.601 26.7 26.5 -23.3
H23 0.786 1.218 2.081 41.5 -53.8 -53.6

**C[C@@H]1C[C@@H]1/C=C\N(C)C**

Energy above the relaxed shape: 8.9 kcal/mol

atom x y z Fx Fy Fz
C1 2.168 0.753 0.437 23.0 -6.8 43.4
C2 1.007 1.606 0.893 -5.5 -35.6 26.8
C3 0.559 1.528 2.361 2.0 -36.2 -63.5
C4 -0.335 0.943 1.234 35.0 29.4 22.5
C5 -0.504 -0.494 1.213 -9.2 -35.2 4.1
C6 -0.952 -1.310 0.246 7.8 -10.8 -29.6
N7 -1.291 -1.034 -1.081 7.6 38.1 -11.1
C8 -1.203 -2.124 -2.027 -32.5 1.8 -5.1
C9 -0.823 0.254 -1.703 -5.1 -53.5 -16.6
H10 2.149 0.551 -0.612 1.1 -0.5 -16.9
H11 2.182 -0.239 0.967 -5.0 20.6 -11.8
H12 3.149 1.236 0.724 -23.2 -8.4 -12.0
H13 0.940 2.549 0.424 -2.2 21.6 -7.6
H14 1.050 0.833 3.008 5.3 -7.6 2.6
H15 0.231 2.396 2.793 -16.1 44.9 23.9
H16 -1.197 1.542 1.033 -9.1 6.2 -4.1
H17 -0.338 -1.038 2.131 2.0 2.9 5.2
H18 -1.020 -2.390 0.418 -1.2 10.8 7.9
H19 -0.203 -2.328 -2.350 19.0 -2.2 -6.0
H20 -1.606 -3.014 -1.556 0.1 -4.8 0.4
H21 -1.838 -1.927 -2.931 13.5 0.1 19.0
H22 0.254 0.224 -1.940 -5.8 0.5 4.6
H23 -1.054 1.073 -1.098 -4.5 24.4 21.2
H24 -1.374 0.355 -2.643 3.1 0.3 2.8

**N=C(CC(=O)O)Cc1ccc(Cl)cc1**

Energy above the relaxed shape: 14.6 kcal/mol

atom x y z Fx Fy Fz
N1 0.392 1.632 0.247 -23.7 33.4 -19.5
C2 1.136 0.686 0.603 -16.8 -21.6 -12.0
C3 2.460 0.911 1.219 -9.8 42.0 18.2
C4 2.899 2.354 1.596 -19.3 -40.7 -18.5
O5 3.905 2.538 2.193 28.0 3.4 19.6
O6 2.137 3.310 1.172 49.2 66.9 31.9
C7 0.739 -0.749 0.434 1.1 -38.0 -25.2
C8 -0.598 -1.049 -0.307 53.4 31.5 45.8
C9 -0.567 -1.177 -1.667 -74.9 -8.6 -30.6
C10 -1.833 -1.337 -2.362 38.5 2.3 45.3
C11 -2.994 -1.376 -1.565 13.9 -3.1 -48.1
Cl12 -4.487 -1.581 -2.432 -2.4 -0.2 7.1
C13 -2.970 -1.244 -0.194 0.0 11.2 -2.7
C14 -1.772 -1.007 0.439 -1.1 -18.6 2.0
H15 -0.485 1.366 -0.235 16.4 -3.1 13.4
H16 2.518 0.352 2.115 4.3 -16.3 22.6
H17 3.226 0.565 0.595 25.3 -17.0 -24.0
H18 1.400 3.023 0.706 -62.7 -33.5 -36.0
H19 1.563 -1.287 -0.109 -13.0 10.9 10.0
H20 0.718 -1.207 1.417 -0.7 -2.4 6.3
H21 0.320 -1.151 -2.247 16.8 0.3 -4.5
H22 -1.785 -1.447 -3.435 -12.9 0.0 0.7
H23 -3.875 -1.222 0.358 -16.1 -3.4 6.9
H24 -1.778 -0.936 1.528 6.4 4.5 -8.7

**C=C[C@@H](O)/C=C\C(=O)F**

Energy above the relaxed shape: 49.1 kcal/mol

atom x y z Fx Fy Fz
C1 1.361 -1.731 1.134 125.8 -82.8 45.9
C2 0.953 -0.999 0.195 -60.8 93.0 -102.6
C3 -0.582 -0.583 0.118 45.6 -16.8 21.7
O4 -1.392 -1.392 0.989 -46.5 323.7 40.9
C5 -0.692 0.882 0.441 -23.9 -164.2 120.8
C6 -0.499 1.861 -0.278 14.2 180.1 -93.3
C7 -0.190 1.849 -1.701 -28.5 61.4 25.9
O8 0.070 0.910 -2.307 26.2 -60.8 -58.8
F9 -0.321 3.097 -2.315 4.9 -25.8 17.7
H10 2.476 -2.037 1.057 -41.5 12.2 9.5
H11 0.859 -2.278 1.882 -22.3 1.7 16.0
H12 1.634 -0.582 -0.665 -33.6 -18.5 44.0
H13 -0.826 -0.736 -0.884 -18.6 -8.0 -37.9
H14 -1.241 -2.179 0.862 59.4 -292.9 -52.3
H15 -0.861 1.032 1.500 -6.9 2.3 0.9
H16 -0.668 2.863 0.115 6.6 -4.6 1.4